Calculated reaction thermochemistry (isolated molecules, 298.15 K, ±0.6 kcal/mol)

reaction                                                       type                                       ΔH (kcal/mol)
NC(=O)CCC[N+](=O)[O-] + ClCl = NC(=O)C(Cl)CC[N+](=O)[O-] + Cl  chlorination of a saturated carbon         -26.7
NC(=O)CCC[N+](=O)[O-] + O = N + O=C(O)CCC[N+](=O)[O-]          hydrolysis of the C(=O)-N bond             1.5
NC(=O)CCC[N+](=O)[O-] + C = CCCC(N)=O + C[N+](=O)[O-]          exchange of groups with methane            6.3
NC(=O)CCC[N+](=O)[O-] + C = CCCC[N+](=O)[O-] + NC=O            exchange of groups with methane            9.8
NC(=O)CCCc1ccc(N)cc1 + ClCl = NC(=O)CCCc1ccc(N)cc1Cl + Cl      chlorination of the aromatic ring          -29.8
NC(=O)CCCc1ccc(N)cc1 + C = CCCCc1ccc(N)cc1 + NC=O              exchange of groups with methane            10.0
NC(=O)CCCc1ccc(N)cc1 + ClCl = NC(=O)CCC(Cl)c1ccc(N)cc1 + Cl    chlorination of a saturated carbon         -31.0
NC(=O)CCCc1ccc(N)cc1 + ClCl = NC(=O)C(Cl)CCc1ccc(N)cc1 + Cl    chlorination of a saturated carbon         -29.8
NCCCC(=O)O + CO = COC(=O)CCCN + O                              esterification with methanol               -4.9
NCCCC(=O)O = CCCN + O=C=O                                      loss of carbon dioxide                     -5.6
NCCCC(=O)O + CN = CNC(=O)CCCN + O                              condensation of the acid with methylamine  -7.3
NCCCC(=O)O + C = CC(=O)O + CCCN                                exchange of groups with methane            3.5